## Computed enthalpies of isomers (isolated molecules, 298.15 K, machine-learned potential, ±0.2 kcal/mol)

### C5H11NOS

{"isomer": "CO[C@@H]1SCC[C@H]1N", "relative_enthalpy_kcal_per_mol": 0.0}
{"isomer": "CO[C@@H]1SCC[C@@H]1N", "relative_enthalpy_kcal_per_mol": 0.1}

### C9H11NO2

{"isomer": "C=CO[C@@H](/C=C/[C@@H]1CO1)CC#N", "relative_enthalpy_kcal_per_mol": 0.0}
{"isomer": "C=CO[C@@H](/C=C/[C@H]1CO1)CC#N", "relative_enthalpy_kcal_per_mol": 0.1}
{"isomer": "C=CO[C@@H](/C=C\\[C@H]1CO1)CC#N", "relative_enthalpy_kcal_per_mol": 0.6}
{"isomer": "C=CO[C@@H](/C=C\\[C@@H]1CO1)CC#N", "relative_enthalpy_kcal_per_mol": 1.4}

### C14H21N3S4

{"isomer": "CN[C@@]12SCC[C@@H]1[C@@H](NCc1csc3c1CCS3)NCS2", "relative_enthalpy_kcal_per_mol": 0.0}
{"isomer": "CN[C@@]12SCC[C@H]1[C@@H](NCc1csc3c1CCS3)NCS2", "relative_enthalpy_kcal_per_mol": 0.4}
{"isomer": "CN[C@@]12SCC[C@@H]1[C@H](NCc1csc3c1CCS3)NCS2", "relative_enthalpy_kcal_per_mol": 0.4}
{"isomer": "CN[C@@]12SCC[C@H]1[C@H](NCc1csc3c1CCS3)NCS2", "relative_enthalpy_kcal_per_mol": 1.6}

### C14H25N

{"isomer": "C1CC[C@@H]2CCC[C@@H]3CNCC[C@@]23CC1", "relative_enthalpy_kcal_per_mol": 0.0}
{"isomer": "C1CC[C@@H]2CCC[C@H]3CNCC[C@@]23CC1", "relative_enthalpy_kcal_per_mol": 3.4}
{"isomer": "C1CC[C@@H]2CCC[C@H]3CNCC[C@]23CC1", "relative_enthalpy_kcal_per_mol": 6.9}
{"isomer": "C1CC[C@@H]2CCC[C@@H]3CNCC[C@]23CC1", "relative_enthalpy_kcal_per_mol": 7.4}